Relaxed molecules: computed positions (Å); atoms in the order of the SMILES, hydrogens last

# C=CCC(=O)CCN

atom x y z
C1 0.504 -2.445 -2.625
C2 -0.156 -1.990 -1.562
C3 0.499 -1.274 -0.427
C4 -0.196 0.020 -0.046
O5 -1.358 0.226 -0.321
C6 0.638 1.022 0.719
C7 -0.179 2.159 1.298
N8 -1.109 1.639 2.299
H9 1.574 -2.315 -2.723
H10 -0.009 -2.958 -3.424
H11 -1.228 -2.119 -1.492
H12 1.552 -1.081 -0.633
H13 0.472 -1.890 0.481
H14 1.399 1.397 0.028
H15 1.169 0.491 1.514
H16 -0.677 2.692 0.481
H17 0.494 2.860 1.788
H18 -1.867 1.165 1.826
H19 -1.521 2.401 2.820

Bonds of each atom but hydrogen, with their lengths:
C1: C2 1.331, H9 1.082, H10 1.079
C2: C1 1.331, C3 1.493, H11 1.082
C3: C2 1.493, C4 1.517, H12 1.090, H13 1.098
C4: C3 1.517, O5 1.212, C6 1.512
O5: C4 1.212
C6: C4 1.512, C7 1.515, H14 1.094, H15 1.094
C7: C6 1.515, N8 1.462, H16 1.095, H17 1.088
N8: C7 1.462, H18 1.011, H19 1.011

Double bonds: C1=C2, C4=O5

# C=C/C=C(/C(C)=O)C(=O)C1CC1

atom x y z
C1 0.305 2.279 -2.981
C2 0.094 1.745 -1.770
C3 -0.205 0.336 -1.615
C4 -0.414 -0.322 -0.454
C5 -0.723 -1.774 -0.431
C6 -0.735 -2.550 -1.725
O7 -0.987 -2.322 0.625
C8 -0.355 0.394 0.866
O9 -0.952 1.443 1.026
C10 0.504 -0.181 1.925
C11 1.234 0.818 2.803
C12 0.076 0.066 3.353
H13 0.247 1.674 -3.877
H14 0.535 3.328 -3.102
H15 0.134 2.362 -0.883
H16 -0.239 -0.232 -2.537
H17 0.235 -2.502 -2.216
H18 -0.980 -3.582 -1.499
H19 -1.478 -2.144 -2.411
H20 0.992 -1.117 1.708
H21 1.075 1.857 2.558
H22 2.229 0.545 3.121
H23 -0.851 0.607 3.466
H24 0.259 -0.732 4.055

Bonds of each atom but hydrogen, with their lengths:
C1: C2 1.340, H13 1.083, H14 1.081
C2: C1 1.340, C3 1.449, H15 1.081
C3: C2 1.449, C4 1.351, H16 1.083
C4: C3 1.351, C5 1.485, C8 1.503
C5: C4 1.485, C6 1.509, O7 1.219
C6: C5 1.509, H17 1.088, H18 1.084, H19 1.090
O7: C5 1.219
C8: C4 1.503, O9 1.218, C10 1.480
O9: C8 1.218
C10: C8 1.480, C11 1.517, C12 1.511, H20 1.078
C11: C10 1.517, C12 1.486, H21 1.079, H22 1.080
C12: C10 1.511, C11 1.486, H23 1.079, H24 1.078

Double bonds: C1=C2, C3=C4, C5=O7, C8=O9

C3=C4 Z: C2 and C8 on the same side